Reaction energies, computed (isolated molecules, 298.15 K, ±0.8 kcal/mol)

reaction: type; ΔH (kcal/mol)
- CC(Cc1ccc(Cl)cc1)O[N+](=O)[O-] + Cl = CC(Cc1ccccc1)O[N+](=O)[O-] + ClCl: reverse of the chlorination of the aromatic ring; 29.2
- CC(Cc1ccc([N+](=O)[O-])cc1)O[N+](=O)[O-] + O = CC(Cc1ccccc1)O[N+](=O)[O-] + O[N+](=O)[O-]: reverse of the nitration of the aromatic ring with nitric acid; 30.1
- CC(Cc1cccc([N+](=O)[O-])c1)O[N+](=O)[O-] + O = CC(Cc1ccccc1)O[N+](=O)[O-] + O[N+](=O)[O-]: reverse of the nitration of the aromatic ring with nitric acid; 30.1
- CC(C)O[N+](=O)[O-] + Cc1ccccc1 = CC(Cc1ccccc1)O[N+](=O)[O-] + C: reverse of the exchange of groups with methane; -3.0
- CC(C)(Cl)C1CCC(S)C1 + Cl = CC(C)C1CCC(S)C1 + ClCl: reverse of the chlorination of a saturated carbon; 34.4
- CC1CCC(S)C1 + CCC = CC(C)C1CCC(S)C1 + C: reverse of the exchange of groups with methane; -4.3
- CC(C)C1CC(S)CC1Cl + Cl = CC(C)C1CCC(S)C1 + ClCl: reverse of the chlorination of a saturated carbon; 31.8